Distorted molecules, calculated positions (Å), relaxed positions (Å), forces (eV/Å, ±0.009) and work on the way back, half of force times distance (eV). Atoms in the order of the SMILES, hydrogens last

# CN(C)[C@H]1NC(=O)[C@@H]1OC(F)(F)F

Positions:
C1 -2.169 -0.645 0.097
N2 -1.411 0.722 -0.167
C3 -1.300 1.512 0.973
C4 -0.129 0.384 -0.911
N5 0.442 1.564 -1.376
C6 1.825 1.370 -0.619
O7 2.889 1.905 -0.845
C8 1.222 -0.005 0.001
O9 1.944 -0.959 -0.258
C10 1.547 -2.192 0.080
F11 1.832 -2.080 1.448
F12 2.349 -3.114 -0.321
F13 0.416 -2.534 -0.074
H14 -1.800 -1.113 0.847
H15 -2.025 -1.181 -0.893
H16 -3.169 -0.291 0.314
H17 -0.730 2.312 0.761
H18 -1.014 0.986 1.967
H19 -2.257 1.689 1.264
H20 -0.320 -0.442 -1.592
H21 0.274 2.406 -1.922
H22 1.103 0.144 1.045

Relaxed positions:
C1 -2.128 -0.573 0.038
N2 -1.353 0.632 -0.198
C3 -1.267 1.445 1.003
C4 -0.102 0.376 -0.845
N5 0.577 1.581 -1.309
C6 1.784 1.330 -0.721
O7 2.852 1.873 -0.750
C8 1.215 0.070 -0.042
O9 1.953 -1.082 -0.418
C10 1.621 -2.215 0.218
F11 1.740 -2.113 1.546
F12 2.415 -3.175 -0.204
F13 0.353 -2.578 -0.022
H14 -1.698 -1.209 0.822
H15 -2.195 -1.155 -0.879
H16 -3.135 -0.291 0.342
H17 -0.638 2.314 0.823
H18 -0.869 0.891 1.864
H19 -2.265 1.794 1.264
H20 -0.262 -0.363 -1.630
H21 0.280 2.304 -1.943
H22 1.123 0.145 1.039

Forces:
C1 -0.950 5.586 -6.413
N2 0.465 -4.862 -2.436
C3 0.276 -3.656 2.737
C4 -1.274 -0.041 2.880
N5 5.852 1.086 1.767
C6 -2.114 0.092 -3.310
O7 -1.951 -1.009 1.154
C8 -5.001 9.744 0.073
O9 5.051 -7.057 -5.532
C10 7.573 2.370 5.229
F11 -1.012 -1.374 0.800
F12 1.231 -0.663 -1.531
F13 -7.372 -1.324 -1.388
H14 2.628 -3.260 4.950
H15 -0.809 0.349 1.470
H16 -0.378 -0.576 -0.264
H17 1.769 3.008 -0.219
H18 0.789 0.361 -1.374
H19 -2.917 1.672 0.477
H20 -0.173 0.216 -0.383
H21 -0.827 -0.833 0.054
H22 -0.852 0.167 1.262

Work:
C1 0.371
N2 0.270
C3 0.168
C4 0.078
N5 0.463
C6 0.210
O7 0.107
C8 0.381
O9 0.899
C10 0.614
F11 0.108
F12 -0.029
F13 0.225
H14 0.229
H15 0.084
H16 -0.010
H17 0.078
H18 0.111
H19 0.099
H20 0.011
H21 0.039
H22 -0.012

Sum of the work: 4.495 eV. Energy above the relaxed shape: 4.382 eV

# CP(C)NC(=O)NCc1ccccc1

Positions:
C1 -0.669 3.239 -1.391
P2 -1.671 2.083 -0.670
C3 -3.248 3.074 -0.293
N4 -0.986 1.854 0.849
C5 -0.541 0.540 1.470
O6 -0.066 0.510 2.630
N7 -1.167 -0.458 0.784
C8 -0.534 -1.816 1.166
C9 0.855 -2.266 0.460
C10 0.912 -3.150 -0.451
C11 1.988 -3.545 -1.208
C12 3.239 -2.874 -1.024
C13 3.095 -1.598 0.102
C14 2.002 -1.507 0.706
H15 0.290 3.029 -1.474
H16 -0.613 4.250 -0.607
H17 -1.199 3.765 -2.303
H18 -2.991 3.920 0.302
H19 -3.715 3.336 -1.146
H20 -3.804 2.492 0.288
H21 -0.827 2.430 1.421
H22 -1.369 -0.428 -0.171
H23 -1.073 -2.602 0.928
H24 -0.378 -1.604 2.190
H25 0.141 -3.672 -0.644
H26 2.033 -4.418 -1.974
H27 4.182 -3.123 -1.228
H28 4.130 -1.263 0.255
H29 1.915 -0.700 1.504

Relaxed positions:
C1 -0.683 3.340 -1.366
P2 -1.758 2.030 -0.682
C3 -3.212 3.049 -0.244
N4 -1.038 1.809 0.849
C5 -0.649 0.611 1.435
O6 -0.066 0.601 2.506
N7 -0.989 -0.517 0.750
C8 -0.451 -1.805 1.147
C9 0.833 -2.153 0.437
C10 0.872 -3.176 -0.505
C11 2.055 -3.478 -1.176
C12 3.209 -2.754 -0.907
C13 3.178 -1.731 0.037
C14 2.000 -1.431 0.707
H15 0.301 2.926 -1.581
H16 -0.577 4.177 -0.675
H17 -1.115 3.707 -2.298
H18 -2.935 3.913 0.360
H19 -3.689 3.398 -1.161
H20 -3.928 2.441 0.305
H21 -0.786 2.592 1.435
H22 -1.305 -0.402 -0.199
H23 -1.203 -2.568 0.947
H24 -0.291 -1.756 2.222
H25 -0.026 -3.742 -0.715
H26 2.072 -4.277 -1.904
H27 4.128 -2.989 -1.425
H28 4.077 -1.171 0.256
H29 1.971 -0.642 1.447

Forces:
C1 -3.703 7.994 0.488
P2 -2.852 -2.477 0.869
C3 4.875 0.296 0.385
N4 -1.010 -12.401 -8.032
C5 -2.781 3.217 0.820
O6 -0.588 0.000 -3.537
N7 2.907 -4.068 1.994
C8 3.905 3.608 -0.788
C9 -1.841 5.544 3.921
C10 2.467 -1.507 -2.514
C11 5.905 -0.398 -2.028
C12 -6.875 3.488 4.477
C13 7.603 -5.654 -6.744
C14 -4.507 3.755 5.265
H15 4.323 -1.370 -1.092
H16 -0.151 -2.432 -1.875
H17 1.358 -1.421 1.415
H18 0.287 0.959 0.252
H19 -1.542 0.871 -2.820
H20 -2.531 -2.600 2.169
H21 2.805 11.042 9.963
H22 -0.245 1.070 -1.513
H23 -3.653 -3.283 -0.598
H24 0.232 -0.845 1.144
H25 -5.875 -3.526 -1.274
H26 -0.756 1.505 1.634
H27 3.278 -1.056 -1.536
H28 -1.068 0.757 0.414
H29 0.035 -1.065 -0.860

Work:
C1 0.436
P2 0.184
C3 0.093
N4 0.305
C5 0.250
O6 0.219
N7 0.345
C8 0.189
C9 0.288
C10 0.038
C11 0.152
C12 0.574
C13 0.911
C14 0.150
H15 0.153
H16 0.150
H17 0.102
H18 0.012
H19 0.028
H20 0.242
H21 1.022
H22 0.027
H23 0.176
H24 0.093
H25 0.659
H26 0.149
H27 -0.008
H28 0.063
H29 -0.005

Sum of the work: 6.997 eV. Energy above the relaxed shape: 7.251 eV

# O=[N+]([O-])c1cc(S)on1

Positions:
O1 0.309 -0.073 2.782
N2 0.606 -0.852 1.966
O3 1.116 -1.933 2.183
C4 0.272 -0.439 0.665
C5 -0.312 0.651 0.215
C6 -0.368 0.547 -1.199
S7 -0.990 1.687 -2.465
O8 0.143 -0.633 -1.501
N9 0.568 -1.274 -0.391
H10 -0.625 1.541 0.782
H11 -0.676 0.817 -3.373

Relaxed positions:
O1 0.296 -0.057 2.843
N2 0.589 -0.878 1.985
O3 1.103 -1.963 2.168
C4 0.281 -0.486 0.619
C5 -0.309 0.734 0.229
C6 -0.371 0.588 -1.121
S7 -0.960 1.642 -2.367
O8 0.135 -0.608 -1.488
N9 0.555 -1.300 -0.362
H10 -0.620 1.552 0.847
H11 -0.697 0.777 -3.353

Forces:
O1 -1.137 3.363 3.676
N2 0.752 -2.490 -1.277
O3 0.320 -0.547 -0.586
C4 1.835 -4.559 -3.827
C5 -2.301 5.337 -1.810
C6 -0.589 1.171 1.985
S7 0.409 -0.573 2.026
O8 0.106 -0.020 -0.762
N9 0.215 -0.207 2.094
H10 0.169 -0.775 -0.389
H11 0.221 -0.698 -1.129

Work:
O1 0.146
N2 0.014
O3 0.011
C4 0.203
C5 0.205
C6 0.102
S7 0.118
O8 -0.006
N9 0.032
H10 -0.016
H11 0.000

Sum of the work: 0.810 eV. Energy above the relaxed shape: 0.800 eV

# CP(C)C[C@H](C(=O)O)P(C)C

Positions:
C1 1.846 -2.574 1.040
P2 1.933 -1.441 -0.695
C3 0.575 -2.324 -1.719
C4 1.442 -0.011 -0.034
C5 -0.072 -0.050 0.110
C6 -0.936 0.119 -0.879
O7 -0.893 0.772 -1.845
O8 -2.115 -0.527 -0.454
P9 -0.201 1.522 1.224
C10 0.090 2.965 0.222
C11 -2.328 1.724 1.681
H12 0.715 -2.638 0.977
H13 2.106 -3.752 0.685
H14 2.483 -2.159 1.698
H15 0.542 -1.682 -2.631
H16 -0.119 -2.296 -1.040
H17 0.984 -3.248 -2.018
H18 2.045 0.260 0.516
H19 1.532 0.834 -0.971
H20 -0.241 -0.583 0.866
H21 -2.926 -0.270 -1.433
H22 -0.098 4.051 0.700
H23 1.003 3.125 0.086
H24 -0.487 2.805 -0.648
H25 -2.402 0.725 1.878
H26 -2.582 2.019 0.649
H27 -2.140 2.851 2.210

Relaxed positions:
C1 1.861 -2.545 0.833
P2 2.087 -1.581 -0.716
C3 0.716 -2.292 -1.709
C4 1.384 0.052 -0.201
C5 -0.064 0.106 0.289
C6 -1.036 0.157 -0.847
O7 -0.883 0.756 -1.882
O8 -2.175 -0.521 -0.575
P9 -0.262 1.597 1.412
C10 0.071 2.973 0.246
C11 -2.088 1.749 1.534
H12 0.829 -2.565 1.183
H13 2.181 -3.571 0.652
H14 2.496 -2.132 1.616
H15 0.567 -1.699 -2.609
H16 -0.224 -2.354 -1.158
H17 1.002 -3.300 -2.010
H18 2.053 0.416 0.586
H19 1.494 0.734 -1.044
H20 -0.313 -0.749 0.919
H21 -2.750 -0.393 -1.341
H22 -0.195 3.901 0.751
H23 1.132 3.015 0.010
H24 -0.499 2.887 -0.679
H25 -2.505 0.852 1.988
H26 -2.566 1.912 0.568
H27 -2.312 2.594 2.183

Forces:
C1 -3.277 -3.942 -7.295
P2 4.575 -6.950 -1.447
C3 5.125 3.003 -2.583
C4 -12.469 0.769 -13.981
C5 6.647 6.176 2.219
C6 -5.704 -1.820 -0.835
O7 0.479 1.866 -3.393
O8 -3.230 1.277 -5.030
P9 -2.072 0.161 2.953
C10 -7.006 1.801 2.147
C11 4.671 6.226 -2.652
H12 1.262 0.405 1.812
H13 -0.124 3.366 1.101
H14 1.395 1.233 2.732
H15 -0.834 -0.452 0.821
H16 -4.933 -0.493 2.644
H17 0.262 -1.178 0.105
H18 9.692 5.008 10.904
H19 0.188 -2.063 2.113
H20 -2.284 -5.274 5.276
H21 3.599 -1.034 4.316
H22 -0.681 -2.637 -0.536
H23 7.917 0.436 -1.883
H24 -0.354 0.585 -1.374
H25 -1.157 -2.038 1.716
H26 -0.631 -0.525 0.474
H27 -1.056 -3.912 -0.327

Work:
C1 0.673
P2 0.854
C3 0.396
C4 1.553
C5 0.707
C6 0.237
O7 0.050
O8 0.405
P9 0.347
C10 0.100
C11 0.833
H12 0.273
H13 0.282
H14 -0.086
H15 0.002
H16 0.117
H17 0.033
H18 0.811
H19 0.022
H20 0.660
H21 0.579
H22 0.217
H23 0.558
H24 0.047
H25 0.025
H26 0.004
H27 0.598

Sum of the work: 10.299 eV. Energy above the relaxed shape: 10.860 eV

# C#CC[C@H]1C(=O)OC[C@@H]1C(=O)OC

Positions:
C1 1.223 1.586 -2.971
C2 0.631 1.848 -2.008
C3 -0.042 2.197 -0.741
C4 -0.826 1.058 -0.201
C5 -2.084 0.728 -1.095
O6 -2.743 1.511 -1.706
O7 -2.320 -0.607 -1.135
C8 -1.380 -1.319 -0.276
C9 -0.203 -0.321 -0.100
C10 0.528 -0.519 1.202
O11 0.735 0.342 2.054
O12 1.008 -1.802 1.301
C13 1.743 -2.094 2.483
H14 1.692 1.336 -3.965
H15 0.712 2.457 0.026
H16 -0.703 3.028 -0.890
H17 -1.317 1.287 0.764
H18 -1.090 -2.243 -0.742
H19 -1.878 -1.540 0.676
H20 0.477 -0.421 -0.925
H21 1.146 -1.863 3.366
H22 2.679 -1.461 2.515
H23 1.976 -3.143 2.391

Relaxed positions:
C1 1.189 1.554 -3.008
C2 0.639 1.864 -1.981
C3 -0.040 2.189 -0.728
C4 -0.879 1.027 -0.204
C5 -2.073 0.725 -1.094
O6 -2.750 1.503 -1.695
O7 -2.302 -0.612 -1.114
C8 -1.363 -1.297 -0.276
C9 -0.194 -0.322 -0.100
C10 0.560 -0.529 1.184
O11 0.749 0.314 2.023
O12 0.999 -1.791 1.277
C13 1.740 -2.079 2.471
H14 1.667 1.308 -3.923
H15 0.695 2.465 0.028
H16 -0.698 3.043 -0.887
H17 -1.275 1.306 0.776
H18 -1.085 -2.222 -0.768
H19 -1.845 -1.523 0.676
H20 0.503 -0.449 -0.931
H21 1.136 -1.866 3.349
H22 2.642 -1.475 2.505
H23 1.985 -3.133 2.416

Forces:
C1 3.296 -1.733 -6.382
C2 -2.567 1.490 4.757
C3 1.354 -0.112 0.101
C4 -2.926 -1.673 0.046
C5 1.012 0.199 0.012
O6 -0.164 0.106 0.039
O7 0.484 -0.381 0.573
C8 -0.224 1.239 0.075
C9 -0.284 0.074 0.729
C10 1.264 0.176 1.209
O11 -0.491 -1.476 -1.396
O12 -0.827 1.231 -0.446
C13 0.965 1.029 0.154
H14 -0.809 0.485 1.981
H15 -0.265 0.113 -0.498
H16 -0.257 0.478 -0.080
H17 0.556 0.239 -0.205
H18 0.038 -0.173 -0.299
H19 0.098 0.114 -0.176
H20 0.517 -0.344 -0.347
H21 0.095 -0.168 -0.071
H22 -0.982 -0.780 -0.010
H23 0.120 -0.130 0.233

Work:
C1 0.090
C2 0.066
C3 0.002
C4 0.103
C5 0.005
O6 0.000
O7 0.011
C8 0.012
C9 -0.001
C10 0.008
O11 0.039
O12 0.016
C13 0.005
H14 0.045
H15 0.002
H16 0.003
H17 0.013
H18 0.002
H19 0.003
H20 0.013
H21 0.000
H22 0.024
H23 0.003

Sum of the work: 0.464 eV. Energy above the relaxed shape: 0.470 eV